Electron affinities of radicals (computed, gas phase, 298.15 K, machine-learned potential, ±0.5 kcal/mol)

radical: anion | electron affinity (kcal/mol)
- C1CC2OCOC2C[N]1: C1CC2OCOC2C[N-]1 | 24.3